Calculated electron affinities of radicals (gas phase, 298.15 K, machine-learned potential, ±0.5 kcal/mol):

radical: anion, electron affinity (kcal/mol)
C#Cc1ncccc1S([CH2])(=O)=O: C#Cc1ncccc1S([CH2-])(=O)=O, 60.2
[C]#Cc1ncccc1S(C)(=O)=O: [C-]#Cc1ncccc1S(C)(=O)=O, 91.0